# Calculated bonds broken and formed (isolated molecules, 298.15 K, bond dissociation enthalpies in kJ/mol, ±3 kJ/mol)

CC(C)c1ccc(-c2ccccc2)nn1 + methane, C -> Cc1ccc(-c2ccccc2)nn1 + propane, CCC: ΔH 17.0 kJ/mol
  broken: C-C in CC(C)c1ccc(-c2ccccc2)nn1 417.9, C-H in methane, C 438.0
  formed: C-C in Cc1ccc(-c2ccccc2)nn1 427.1, C-H in propane, CCC 411.8